Calculated positions (bohr) and forces (hartree/bohr, ±0.00018), distorted molecules. Atoms in the order of the SMILES, hydrogens last

C[S@](=O)c1ccc(-c2ccncc2)[nH]1:

Energy above the relaxed shape: 0.0739 hartree

atom,x (bohr),y (bohr),z (bohr),Fx (hartree/bohr),Fy (hartree/bohr),Fz (hartree/bohr)
C1,2.126,6.742,3.567,-0.0168,0.0075,-0.0186
S2,-0.925,6.309,2.231,-0.0513,-0.0165,0.0342
O3,-2.612,4.947,4.241,0.0339,0.0242,-0.0334
C4,-0.362,3.924,0.077,0.0341,-0.0215,-0.0427
C5,0.794,3.710,-2.286,0.0142,0.0976,-0.0192
C6,1.010,1.241,-3.070,0.0340,0.0086,-0.0868
C7,-0.006,-0.113,-1.294,-0.0544,-0.0858,0.1052
C8,-0.548,-2.981,-0.959,0.0314,0.0426,-0.0905
C9,-0.350,-4.494,-3.301,-0.0071,-0.0229,0.0493
C10,-0.690,-7.215,-2.988,-0.0051,0.1333,0.1051
N11,-1.277,-8.172,-0.660,0.0127,-0.0233,-0.0640
C12,-1.315,-6.643,1.235,-0.0191,-0.0396,0.0514
C13,-0.996,-4.122,1.278,0.0059,0.0144,-0.0175
N14,-0.722,1.498,0.687,0.0133,-0.0205,-0.0396
H15,2.793,4.992,4.222,0.0094,-0.0196,0.0166
H16,3.232,7.365,1.988,0.0109,0.0076,-0.0054
H17,1.810,8.215,4.923,0.0067,0.0035,0.0110
H18,1.442,5.411,-3.368,-0.0068,-0.0209,0.0104
H19,1.750,0.498,-4.939,-0.0100,0.0155,0.0304
H20,0.056,-3.573,-5.130,-0.0042,-0.0095,0.0139
H21,-0.763,-8.170,-4.531,-0.0013,-0.0763,-0.0898
H22,-1.782,-7.599,3.011,0.0033,0.0047,-0.0021
H23,-1.014,-3.158,2.982,-0.0023,0.0180,0.0295
H24,-1.546,1.079,2.224,-0.0314,-0.0210,0.0525

Bond to hydrogen, length, relaxed length, force on H away from its neighbour:
C1–H15 1.984 2.056 0.0259
C1–H16 2.026 2.057 0.0125
C1–H17 2.027 2.056 0.0089
C5–H18 2.118 2.033 -0.0242
C6–H19 2.143 2.033 -0.0353
C9–H20 2.088 2.041 -0.0172
C10–H21 1.816 2.045 0.1165
C12–H22 2.070 2.046 -0.0047
C13–H23 1.958 2.044 0.0346
N14–H24 1.794 1.906 0.0643

COP(=O)(CC(=O)CSC)OC:

Energy above the relaxed shape: 0.0361 hartree

atom,x (bohr),y (bohr),z (bohr),Fx (hartree/bohr),Fy (hartree/bohr),Fz (hartree/bohr)
C1,4.183,-3.853,-4.959,0.0007,0.0008,0.0001
O2,1.896,-3.312,-3.603,-0.0044,0.0016,0.0013
P3,1.845,-0.946,-1.806,0.0296,-0.0008,0.0040
O4,3.782,-0.794,0.164,0.0109,0.0018,-0.0025
C5,-1.049,-1.178,-0.273,-0.0851,0.0323,-0.1204
C6,-1.669,0.919,1.390,0.0134,0.0110,0.0419
O7,-2.540,2.968,0.841,-0.0001,-0.0082,-0.0088
C8,-0.927,0.270,4.058,-0.0032,0.0084,0.0097
S9,-3.388,-1.658,5.439,-0.0002,-0.0005,0.0002
C10,-5.880,0.657,5.603,0.0007,0.0005,0.0003
O11,1.907,1.317,-3.755,-0.0047,-0.0033,0.0020
C12,2.661,3.796,-2.938,0.0000,0.0010,0.0011
H13,4.474,-2.440,-6.423,0.0000,-0.0002,0.0002
H14,5.784,-3.878,-3.668,-0.0005,0.0002,0.0000
H15,3.932,-5.701,-5.804,-0.0003,-0.0001,0.0000
H16,-1.551,-2.992,0.257,-0.0003,-0.0341,0.0239
H17,-2.660,-0.864,-2.115,0.0447,-0.0093,0.0463
H18,-0.667,1.991,5.153,0.0000,-0.0006,0.0019
H19,0.798,-0.855,4.071,-0.0003,0.0006,-0.0004
H20,-7.526,-0.310,6.358,-0.0005,-0.0003,0.0001
H21,-6.322,1.411,3.744,-0.0003,0.0001,-0.0002
H22,-5.352,2.190,6.867,0.0000,-0.0002,-0.0002
H23,1.055,4.760,-2.093,0.0000,-0.0002,-0.0002
H24,3.277,4.796,-4.616,0.0000,-0.0002,-0.0002
H25,4.200,3.652,-1.585,-0.0002,-0.0003,-0.0002

Bond to hydrogen, length, relaxed length, force on H away from its neighbour:
C1–H13 2.055 2.055 -0.0003
C1–H14 2.057 2.057 -0.0004
C1–H15 2.047 2.047 0.0001
C5–H16 1.955 2.059 0.0382
C5–H17 2.467 2.056 -0.0649
C8–H18 2.056 2.056 0.0005
C8–H19 2.059 2.059 -0.0006
C10–H20 2.053 2.053 0.0006
C10–H21 2.054 2.054 0.0003
C10–H22 2.056 2.056 -0.0003
C12–H23 2.055 2.055 -0.0002
C12–H24 2.048 2.048 0.0001
C12–H25 2.054 2.054 -0.0003

COc1ccc(/C=N\C(=O)CO)cc1:

Energy above the relaxed shape: 0.1636 hartree

atom,x (bohr),y (bohr),z (bohr),Fx (hartree/bohr),Fy (hartree/bohr),Fz (hartree/bohr)
C1,0.556,5.851,5.078,0.2138,0.0274,0.0716
O2,2.404,5.347,3.120,-0.0038,0.0010,-0.0104
C3,2.306,3.212,1.679,-0.0601,-0.0154,0.0711
C4,0.339,1.224,2.312,0.0327,0.1928,0.0843
C5,0.477,-0.729,1.045,-0.0548,-0.1616,-0.1096
C6,1.907,-1.156,-1.178,0.0205,0.0149,0.0427
C7,1.995,-3.334,-2.705,-0.0981,-0.0519,-0.0434
N8,-0.058,-4.712,-3.269,0.0471,0.0178,0.0046
C9,-2.432,-4.750,-2.300,0.0059,-0.0340,0.0493
O10,-3.014,-6.171,-0.529,0.0090,0.0080,-0.0071
C11,-4.484,-3.286,-3.399,0.0743,0.0322,-0.1165
O12,-6.650,-3.605,-2.220,-0.0431,0.0272,0.0003
C13,3.644,0.643,-1.506,0.1050,-0.0106,-0.0799
C14,4.091,2.735,-0.073,-0.0885,-0.0483,0.0261
H15,1.408,7.856,5.964,-0.0246,-0.0555,-0.0213
H16,-1.051,6.223,4.532,-0.1672,0.0284,-0.0642
H17,0.731,4.460,6.546,-0.0054,-0.0068,0.0053
H18,-1.077,1.745,3.799,0.0163,-0.0148,-0.0184
H19,-1.069,-2.037,1.104,-0.0047,-0.0139,0.0185
H20,3.371,-3.866,-4.091,0.0236,0.0109,0.0071
H21,-3.394,-1.318,-3.869,-0.0412,-0.0238,0.0254
H22,-4.464,-3.947,-5.582,-0.0097,0.0076,0.0426
H23,-6.299,-4.686,-0.841,0.0057,-0.0163,0.0192
H24,5.239,0.293,-3.062,-0.0392,0.0069,0.0292
H25,5.309,4.036,-0.394,0.0865,0.0777,-0.0265

Bond to hydrogen, length, relaxed length, force on H away from its neighbour:
C1–H15 2.352 2.049 -0.0643
C1–H16 1.738 2.060 0.1809
C1–H17 2.030 2.060 0.0080
C4–H18 2.118 2.037 -0.0275
C5–H19 2.026 2.040 0.0131
C7–H20 2.024 2.056 0.0083
C11–H21 2.298 2.066 -0.0451
C11–H22 2.281 2.066 -0.0431
O12–H23 1.787 1.828 0.0258
C13–H24 2.256 2.045 -0.0489
C14–H25 1.811 2.042 0.1187

COc1ccc([C@H](Cl)CC(C)=O)cc1:

Energy above the relaxed shape: 0.3628 hartree

atom,x (bohr),y (bohr),z (bohr),Fx (hartree/bohr),Fy (hartree/bohr),Fz (hartree/bohr)
C1,5.086,1.628,-6.178,0.0485,-0.1157,0.0076
O2,5.365,2.121,-3.765,-0.0320,0.0167,0.1706
C3,3.207,1.778,-2.187,-0.0493,0.0192,-0.0719
C4,2.955,2.656,0.444,0.0002,-0.0248,-0.0143
C5,0.544,2.422,1.713,0.1240,0.0417,0.0761
C6,-1.623,1.758,0.563,0.0416,-0.0072,0.0420
C7,-3.624,0.881,2.124,-0.0918,0.0550,0.0078
Cl8,-4.408,3.830,3.891,-0.0059,-0.0006,0.0128
C9,-3.279,-1.292,4.052,-0.0500,0.0940,-0.0471
C10,-2.992,-3.367,2.321,-0.3169,0.0856,-0.0070
C11,-1.165,-4.675,2.871,0.2967,-0.2091,0.0907
O12,-5.176,-4.077,1.379,0.0839,0.0149,-0.0006
C13,-1.320,1.221,-1.803,-0.0589,-0.0983,-0.1935
C14,0.842,1.088,-3.765,0.0088,0.0586,0.2291
H15,4.775,-0.470,-6.413,-0.0058,0.0205,-0.0113
H16,6.949,1.980,-6.457,0.0555,0.0076,-0.0576
H17,3.911,2.767,-6.976,-0.0767,0.0658,-0.0615
H18,4.733,3.159,1.557,-0.0297,-0.0064,-0.0203
H19,0.801,2.816,3.995,-0.0167,-0.0092,-0.0636
H20,-5.512,0.936,0.918,0.0410,-0.0247,0.0265
H21,-5.029,-1.071,5.019,-0.0242,-0.0224,0.0014
H22,-2.116,-0.773,5.519,0.0524,0.0039,0.0194
H23,-0.487,-5.146,5.311,-0.0356,0.0204,-0.0650
H24,-1.115,-6.573,2.124,0.0004,-0.0055,-0.0080
H25,0.761,-3.853,2.524,-0.0155,0.0010,-0.0052
H26,-3.447,-0.036,-2.531,0.0641,0.0428,0.0097
H27,0.718,0.472,-5.533,-0.0080,-0.0239,-0.0668

Bond to hydrogen, length, relaxed length, force on H away from its neighbour:
C1–H15 2.134 2.062 -0.0181
C1–H16 1.916 2.050 0.0637
C1–H17 1.821 2.063 0.1176
C4–H18 2.157 2.042 -0.0364
C5–H19 2.330 2.043 -0.0657
C7–H20 2.241 2.052 -0.0494
C9–H21 2.012 2.058 0.0193
C9–H22 1.943 2.059 0.0471
C11–H23 2.576 2.061 -0.0747
C11–H24 2.040 2.049 0.0081
C11–H25 2.123 2.063 -0.0128
C13–H26 2.576 2.045 -0.0766
C14–H27 1.876 2.039 0.0713

FC(F)C=C=Cc1ccc(C(F)(F)F)cc1:

Energy above the relaxed shape: 0.4085 hartree

atom,x (bohr),y (bohr),z (bohr),Fx (hartree/bohr),Fy (hartree/bohr),Fz (hartree/bohr)
F1,-2.744,2.398,7.713,-0.0137,0.0719,0.0456
C2,-3.339,-0.054,7.637,0.1268,0.0277,-0.1653
F3,-4.873,-0.907,9.098,-0.0814,-0.0371,0.1105
C4,-4.421,-0.104,4.960,-0.0067,-0.0732,-0.0343
C5,-3.329,-1.594,3.114,-0.0508,0.0596,0.0772
C6,-2.094,-2.715,1.374,0.0217,0.0177,-0.0497
C7,-0.413,-0.785,-0.574,-0.0360,-0.3589,-0.0235
C8,0.296,1.393,-0.435,0.0066,0.2184,0.0892
C9,1.950,2.576,-2.121,-0.0294,-0.4272,-0.0367
C10,2.627,0.805,-4.354,0.0382,0.1905,0.1023
C11,4.564,2.324,-5.736,-0.3235,-0.1440,-0.1865
F12,3.353,4.461,-6.691,-0.0081,-0.0161,-0.0107
F13,6.431,2.983,-5.181,0.3505,0.1243,0.1605
F14,5.272,0.510,-7.708,-0.0206,0.0159,-0.0170
C15,2.476,-1.623,-4.194,-0.0319,-0.1550,-0.0221
C16,0.968,-2.918,-2.458,-0.0236,0.1519,0.0377
H17,-1.287,-0.621,7.661,-0.0256,-0.0345,0.0107
H18,-6.536,0.277,5.005,0.0309,0.0022,-0.0109
H19,-2.497,-4.832,1.140,0.0195,0.0359,-0.0081
H20,-0.837,2.535,1.458,0.0380,-0.0233,-0.0580
H21,1.924,4.145,-2.200,0.0144,0.3689,-0.0230
H22,3.004,-2.913,-5.768,0.0131,0.0193,0.0096
H23,0.472,-4.799,-2.509,-0.0083,-0.0352,0.0024

Bond to hydrogen, length, relaxed length, force on H away from its neighbour:
C2–H17 2.129 2.056 -0.0154
C4–H18 2.150 2.048 -0.0302
C6–H19 2.168 2.050 -0.0378
C8–H20 2.484 2.046 -0.0722
C9–H21 1.571 2.042 0.3693
C15–H22 2.102 2.040 -0.0157
C16–H23 1.946 2.045 0.0361

C/C(=C\C(=O)O)[S@](C)=O:

Energy above the relaxed shape: 0.3248 hartree

atom,x (bohr),y (bohr),z (bohr),Fx (hartree/bohr),Fy (hartree/bohr),Fz (hartree/bohr)
C1,1.316,-2.789,1.166,-0.0003,0.0389,-0.0209
C2,0.202,0.400,0.517,-0.0726,-0.2754,0.1950
C3,1.112,1.678,-1.059,0.0356,0.2205,-0.1885
C4,2.849,1.169,-3.167,0.0509,-0.1080,0.0844
O5,4.022,-1.244,-2.913,-0.0495,0.1470,-0.0545
O6,3.420,3.349,-4.371,0.0465,-0.0665,-0.0214
S7,-2.277,0.926,2.747,0.2207,0.2165,0.0676
C8,-4.272,-1.066,2.284,-0.2254,0.1784,-0.1563
O9,-2.454,3.821,2.022,-0.0470,-0.0525,0.0131
H10,0.865,-4.106,-0.458,-0.0091,0.0154,0.0230
H11,0.540,-3.321,3.122,0.0172,0.0044,-0.0326
H12,3.449,-2.679,0.889,-0.0293,0.0019,0.0204
H13,0.118,3.776,-1.132,0.0268,-0.0485,0.0003
H14,5.019,2.756,-5.243,-0.0258,0.0225,0.0038
H15,-3.965,-2.704,2.313,0.0494,-0.2430,0.0128
H16,-6.161,-0.337,2.966,0.0231,-0.0161,0.0037
H17,-4.568,-0.363,-0.136,-0.0110,-0.0355,0.0501

Bond to hydrogen, length, relaxed length, force on H away from its neighbour:
C1–H10 2.139 2.059 -0.0250
C1–H11 2.171 2.061 -0.0366
C1–H12 2.154 2.053 -0.0315
C3–H13 2.323 2.046 -0.0553
O6–H14 1.915 1.826 -0.0302
C8–H15 1.667 2.055 0.2481
C8–H16 2.137 2.053 -0.0247
C8–H17 2.537 2.057 -0.0563

N#CCC(=O)CCl:

Energy above the relaxed shape: 0.0121 hartree

atom,x (bohr),y (bohr),z (bohr),Fx (hartree/bohr),Fy (hartree/bohr),Fz (hartree/bohr)
N1,0.332,5.132,0.079,0.0182,-0.1078,0.0403
C2,0.733,3.008,0.884,-0.0194,0.1369,-0.0497
C3,1.250,0.550,1.807,0.0088,-0.0258,0.0206
C4,-0.671,-1.358,0.822,0.0246,0.0260,-0.0393
O5,-1.598,-2.921,2.098,-0.0190,-0.0289,0.0299
C6,-1.247,-1.199,-1.991,-0.0018,-0.0234,-0.0063
Cl7,1.611,-1.309,-3.847,-0.0091,0.0016,0.0074
H8,3.188,-0.028,1.268,-0.0108,0.0017,0.0011
H9,1.101,0.509,3.872,0.0027,0.0010,-0.0035
H10,-2.408,-2.852,-2.488,0.0074,0.0071,0.0013
H11,-2.263,0.482,-2.478,-0.0017,0.0117,-0.0019

Bond to hydrogen, length, relaxed length, force on H away from its neighbour:
C3–H8 2.093 2.060 -0.0108
C3–H9 2.071 2.054 -0.0037
C6–H10 2.080 2.047 -0.0101
C6–H11 2.024 2.055 0.0110

FC/C=C/c1cccc(-c2ccco2)c1:

Energy above the relaxed shape: 0.3170 hartree

atom,x (bohr),y (bohr),z (bohr),Fx (hartree/bohr),Fy (hartree/bohr),Fz (hartree/bohr)
F1,9.385,-2.781,-0.641,0.0387,-0.0015,-0.0344
C2,8.659,-1.311,1.289,-0.0932,-0.0852,0.0535
C3,5.728,-1.044,0.761,-0.0742,0.0879,-0.0189
C4,4.572,1.613,0.246,0.1814,-0.0946,0.0761
C5,2.067,2.202,0.187,-0.0119,-0.2435,0.0355
C6,1.342,4.391,-0.121,0.0367,0.1492,-0.0076
C7,-0.824,5.046,-0.792,-0.2259,0.0936,-0.0626
C8,-2.918,3.247,-0.829,0.0116,0.2012,-0.0413
C9,-2.259,1.033,-0.430,-0.0258,-0.2306,0.0440
C10,-4.482,-1.051,-0.449,0.0841,0.0720,-0.0029
C11,-6.995,-0.933,-1.053,0.0807,-0.0005,0.0361
C12,-7.770,-3.284,-0.226,-0.1569,0.0434,-0.0687
C13,-5.989,-4.706,0.198,0.1850,-0.1400,0.0704
O14,-3.491,-3.254,0.401,-0.1037,-0.0200,-0.0253
C15,0.149,0.159,0.309,0.0429,-0.0106,-0.0132
H16,8.913,-2.736,3.030,-0.0077,0.0380,-0.0274
H17,9.584,0.372,1.774,0.0174,0.0262,-0.0127
H18,4.002,-2.587,0.525,0.0684,0.0272,0.0093
H19,6.292,3.044,0.907,-0.0547,-0.0231,-0.0284
H20,2.537,5.869,-0.169,0.0563,0.0426,0.0017
H21,-1.481,7.242,-1.550,0.0282,-0.0648,0.0300
H22,-4.734,3.997,-1.373,-0.0035,-0.0093,0.0014
H23,-7.950,0.576,-1.758,-0.0265,0.0370,-0.0150
H24,-9.608,-3.879,-0.876,-0.0053,-0.0103,0.0146
H25,-5.553,-6.779,0.527,-0.0169,0.0348,-0.0030
H26,0.717,-2.160,0.645,-0.0252,0.0809,-0.0111

Bond to hydrogen, length, relaxed length, force on H away from its neighbour:
C2–H16 2.264 2.060 -0.0458
C2–H17 1.981 2.058 0.0273
C3–H18 2.327 2.047 -0.0697
C4–H19 2.333 2.052 -0.0625
C6–H20 1.901 2.045 0.0685
C7–H21 2.414 2.042 -0.0760
C8–H22 2.039 2.042 -0.0007
C11–H23 1.920 2.032 0.0478
C12–H24 2.038 2.031 0.0031
C13–H25 2.144 2.028 -0.0375
C15–H26 2.411 2.041 -0.0853